Conformers, computed (isolated molecules, atoms numbered as in the SMILES, hydrogens last, ±0.1 kcal/mol)

CC#CCC(O)(O)CC#N:

{"conformer": "1", "shape": "C3-C4-C5-O6 51°; C4-C5-O6-H16 -51°; C4-C5-O7-H17 174°; C4-C5-C8-C9 172°", "relative_energy_kcal_per_mol": 0.00}
{"conformer": "2", "shape": "C3-C4-C5-O6 62°; C4-C5-O6-H16 -51°; C4-C5-O7-H17 43°; C4-C5-C8-C9 55°", "relative_energy_kcal_per_mol": 0.04}
{"conformer": "3", "shape": "C3-C4-C5-O6 -72°; C4-C5-O6-H16 167°; C4-C5-O7-H17 -46°; C4-C5-C8-C9 58°", "relative_energy_kcal_per_mol": 0.49}
{"conformer": "4", "shape": "C3-C4-C5-O6 -62°; C4-C5-O6-H16 -62°; C4-C5-O7-H17 -180°; C4-C5-C8-C9 170°", "relative_energy_kcal_per_mol": 0.55}
{"conformer": "5", "shape": "C3-C4-C5-O6 -65°; C4-C5-O6-H16 176°; C4-C5-O7-H17 70°; C4-C5-C8-C9 -172°", "relative_energy_kcal_per_mol": 0.77}

C/C(=C/c1cccc2sncc12)c1nn[nH]n1:

{"conformer": "1", "shape": "C2-C3-C4-C5 130°; C1-C2-C13-N14 -30°", "relative_energy_kcal_per_mol": 0.00}
{"conformer": "2", "shape": "C2-C3-C4-C5 55°; C1-C2-C13-N14 -149°", "relative_energy_kcal_per_mol": 1.00}
{"conformer": "3", "shape": "C2-C3-C4-C5 -53°; C1-C2-C13-N14 -114°", "relative_energy_kcal_per_mol": 1.97}

C/C(=C\c1cccc2sncc12)c1nn[nH]n1:

{"conformer": "1", "shape": "C2-C3-C4-C5 43°; C1-C2-C13-N14 178°", "relative_energy_kcal_per_mol": 0.00}
{"conformer": "2", "shape": "C2-C3-C4-C5 44°; C1-C2-C13-N14 0°", "relative_energy_kcal_per_mol": 0.56}

CC(=O)OCOC(=O)NCF:

{"conformer": "1", "shape": "C1-C2-O4-C5 178°; C2-O4-C5-O6 -81°; O4-C5-O6-C7 -85°; C5-O6-C7-O8 -5°; O6-C7-N9-C10 168°", "relative_energy_kcal_per_mol": 0.00}
{"conformer": "2", "shape": "C1-C2-O4-C5 176°; C2-O4-C5-O6 -79°; O4-C5-O6-C7 -85°; C5-O6-C7-O8 -9°; O6-C7-N9-C10 -19°", "relative_energy_kcal_per_mol": 1.03}
{"conformer": "3", "shape": "C1-C2-O4-C5 -179°; C2-O4-C5-O6 82°; O4-C5-O6-C7 -179°; C5-O6-C7-O8 -3°; O6-C7-N9-C10 -169°", "relative_energy_kcal_per_mol": 2.05}
{"conformer": "4", "shape": "C1-C2-O4-C5 179°; C2-O4-C5-O6 -80°; O4-C5-O6-C7 178°; C5-O6-C7-O8 4°; O6-C7-N9-C10 -11°", "relative_energy_kcal_per_mol": 2.36}
{"conformer": "5", "shape": "C1-C2-O4-C5 180°; C2-O4-C5-O6 -179°; O4-C5-O6-C7 179°; C5-O6-C7-O8 0°; O6-C7-N9-C10 -15°", "relative_energy_kcal_per_mol": 4.15}

O=C(O)c1cccc(/C=C/C(F)F)c1:

{"conformer": "1", "shape": "O1-C2-O3-H15 0°; O1-C2-C4-C5 179°; C7-C8-C9-C10 5°; C9-C10-C11-F12 -123°", "relative_energy_kcal_per_mol": 0.00}
{"conformer": "2", "shape": "O1-C2-O3-H15 0°; O1-C2-C4-C5 1°; C7-C8-C9-C10 -8°; C9-C10-C11-F12 -120°", "relative_energy_kcal_per_mol": 0.11}
{"conformer": "3", "shape": "O1-C2-O3-H15 0°; O1-C2-C4-C5 -2°; C7-C8-C9-C10 172°; C9-C10-C11-F12 -125°", "relative_energy_kcal_per_mol": 0.71}
{"conformer": "4", "shape": "O1-C2-O3-H15 172°; O1-C2-C4-C5 -22°; C7-C8-C9-C10 9°; C9-C10-C11-F12 -121°", "relative_energy_kcal_per_mol": 6.64}
{"conformer": "5", "shape": "O1-C2-O3-H15 172°; O1-C2-C4-C5 157°; C7-C8-C9-C10 176°; C9-C10-C11-F12 7°", "relative_energy_kcal_per_mol": 6.76}

O=C(O)c1cccc(/C=C\C(F)F)c1:

{"conformer": "1", "shape": "O1-C2-O3-H15 0°; O1-C2-C4-C5 179°; C7-C8-C9-C10 39°; C9-C10-C11-F12 -99°", "relative_energy_kcal_per_mol": 0.00}
{"conformer": "2", "shape": "O1-C2-O3-H15 0°; O1-C2-C4-C5 1°; C7-C8-C9-C10 -39°; C9-C10-C11-F12 -143°", "relative_energy_kcal_per_mol": 0.05}
{"conformer": "3", "shape": "O1-C2-O3-H15 0°; O1-C2-C4-C5 1°; C7-C8-C9-C10 -143°; C9-C10-C11-F12 -100°", "relative_energy_kcal_per_mol": 0.15}